Conformers, calculated (gas phase, atoms numbered as in the SMILES, hydrogens last, ±0.4 kJ/mol)

**CC(=O)O/C(O)=C\C(=O)CCN**

conformer: shape | ΔE (kJ/mol)
- 1: C1-C2-O4-C5 161°; C2-O4-C5-O6 120°; O4-C5-O6-H16 -7°; C5-C7-C8-O9 2°; C7-C8-C10-C11 178° | 0.00
- 2: C1-C2-O4-C5 -176°; C2-O4-C5-O6 -41°; O4-C5-O6-H16 37°; C5-C7-C8-O9 179°; C7-C8-C10-C11 -78°; hydrogen bond O6-H···O3 1.83 Å | 4.35
- 3: C1-C2-O4-C5 180°; C2-O4-C5-O6 16°; O4-C5-O6-H16 -15°; C5-C7-C8-O9 5°; C7-C8-C10-C11 177°; hydrogen bond O6-H···O3 1.72 Å | 4.99
- 4: C1-C2-O4-C5 179°; C2-O4-C5-O6 18°; O4-C5-O6-H16 -18°; C5-C7-C8-O9 3°; C7-C8-C10-C11 -176°; hydrogen bond O6-H···O3 1.72 Å | 9.72

**CC(=O)O/C(O)=C/C(=O)CCO**

- 1: C1-C2-O4-C5 -178°; C2-O4-C5-O6 -171°; O4-C5-O6-H16 -179°; C5-C7-C8-O9 1°; C7-C8-C10-C11 -174°; hydrogen bond O6-H···O9 1.57 Å; hydrogen bond O12-H···O9 2.14 Å | 0.00
- 2: C1-C2-O4-C5 177°; C2-O4-C5-O6 168°; O4-C5-O6-H16 178°; C5-C7-C8-O9 0°; C7-C8-C10-C11 -133°; hydrogen bond O6-H···O9 1.54 Å | 10.31
- 3: C1-C2-O4-C5 179°; C2-O4-C5-O6 174°; O4-C5-O6-H16 179°; C5-C7-C8-O9 0°; C7-C8-C10-C11 -180°; hydrogen bond O6-H···O9 1.56 Å | 10.80
- 4: C1-C2-O4-C5 179°; C2-O4-C5-O6 -179°; O4-C5-O6-H16 180°; C5-C7-C8-O9 0°; C7-C8-C10-C11 180°; hydrogen bond O6-H···O9 1.57 Å | 13.42
- 5: C1-C2-O4-C5 -178°; C2-O4-C5-O6 -118°; O4-C5-O6-H16 -177°; C5-C7-C8-O9 -2°; C7-C8-C10-C11 -68°; hydrogen bond O6-H···O9 1.59 Å | 15.64

**CC(=O)O/C(O)=C/C(=O)CCc1ccccc1**

- 1: C1-C2-O4-C5 175°; C2-O4-C5-O6 -76°; O4-C5-O6-H21 -179°; C5-C7-C8-O9 -3°; C7-C8-C10-C11 -94°; hydrogen bond O6-H···O9 1.59 Å | 0.00
- 2: C1-C2-O4-C5 -178°; C2-O4-C5-O6 -166°; O4-C5-O6-H21 -178°; C5-C7-C8-O9 1°; C7-C8-C10-C11 118°; hydrogen bond O6-H···O9 1.53 Å | 0.86
- 3: C1-C2-O4-C5 177°; C2-O4-C5-O6 164°; O4-C5-O6-H21 178°; C5-C7-C8-O9 0°; C7-C8-C10-C11 -135°; hydrogen bond O6-H···O9 1.53 Å | 1.23
- 4: C1-C2-O4-C5 -173°; C2-O4-C5-O6 74°; O4-C5-O6-H21 178°; C5-C7-C8-O9 0°; C7-C8-C10-C11 -119°; hydrogen bond O6-H···O9 1.58 Å | 2.56
- 5: C1-C2-O4-C5 180°; C2-O4-C5-O6 174°; O4-C5-O6-H21 180°; C5-C7-C8-O9 0°; C7-C8-C10-C11 173°; hydrogen bond O6-H···O9 1.56 Å | 3.19

**CC(=O)O/C(O)=C\C(=O)CCc1ccccc1**

- 1: C1-C2-O4-C5 -163°; C2-O4-C5-O6 -114°; O4-C5-O6-H21 -177°; C5-C7-C8-O9 -3°; C7-C8-C10-C11 97° | 0.00
- 2: C1-C2-O4-C5 -161°; C2-O4-C5-O6 -121°; O4-C5-O6-H21 7°; C5-C7-C8-O9 -3°; C7-C8-C10-C11 -177° | 0.24
- 3: C1-C2-O4-C5 174°; C2-O4-C5-O6 -37°; O4-C5-O6-H21 39°; C5-C7-C8-O9 173°; C7-C8-C10-C11 -71°; hydrogen bond O6-H···O3 1.83 Å | 2.41
- 4: C1-C2-O4-C5 180°; C2-O4-C5-O6 -5°; O4-C5-O6-H21 5°; C5-C7-C8-O9 -1°; C7-C8-C10-C11 162°; hydrogen bond O6-H···O3 1.70 Å | 2.56
- 5: C1-C2-O4-C5 180°; C2-O4-C5-O6 14°; O4-C5-O6-H21 -14°; C5-C7-C8-O9 3°; C7-C8-C10-C11 107°; hydrogen bond O6-H···O3 1.72 Å | 4.38

**CC(=O)O/C(O)=C/C(=O)COC(F)(F)F**

- 1: C1-C2-O4-C5 -177°; C2-O4-C5-O6 -169°; O4-C5-O6-H19 -179°; C5-C7-C8-O9 1°; C7-C8-C10-O11 8°; hydrogen bond O6-H···O9 1.56 Å | 0.00
- 2: C1-C2-O4-C5 -178°; C2-O4-C5-O6 -168°; O4-C5-O6-H19 -178°; C5-C7-C8-O9 0°; C7-C8-C10-O11 -8°; hydrogen bond O6-H···O9 1.56 Å | 0.17
- 3: C1-C2-O4-C5 177°; C2-O4-C5-O6 172°; O4-C5-O6-H19 179°; C5-C7-C8-O9 0°; C7-C8-C10-O11 -176°; hydrogen bond O6-H···O9 1.59 Å | 5.93
- 4: C1-C2-O4-C5 180°; C2-O4-C5-O6 177°; O4-C5-O6-H19 180°; C5-C7-C8-O9 0°; C7-C8-C10-O11 179°; hydrogen bond O6-H···O9 1.59 Å | 6.38
- 5: C1-C2-O4-C5 -33°; C2-O4-C5-O6 -32°; O4-C5-O6-H19 -177°; C5-C7-C8-O9 2°; C7-C8-C10-O11 6°; hydrogen bond O6-H···O9 1.53 Å | 11.49

**CC(=O)O/C(O)=C\C(=O)COC(F)(F)F**

- 1: C1-C2-O4-C5 -179°; C2-O4-C5-O6 -9°; O4-C5-O6-H19 8°; C5-C7-C8-O9 0°; C7-C8-C10-O11 -5°; hydrogen bond O6-H···O3 1.70 Å | 0.00
- 2: C1-C2-O4-C5 180°; C2-O4-C5-O6 5°; O4-C5-O6-H19 -5°; C5-C7-C8-O9 -4°; C7-C8-C10-O11 -18°; hydrogen bond O6-H···O3 1.70 Å | 0.79
- 3: C1-C2-O4-C5 -178°; C2-O4-C5-O6 -1°; O4-C5-O6-H19 -1°; C5-C7-C8-O9 164°; C7-C8-C10-O11 -54°; hydrogen bond O6-H···O3 1.69 Å | 5.61